## Computed conformers (isolated molecules, atoms numbered as in the SMILES, hydrogens last, ±0.1 kcal/mol)

### O/C(=C\c1ccc(C(F)(F)F)cc1)CC(F)F

conformer	shape	relative energy (kcal/mol)
1	H18-O1-C2-C3 -167°; C2-C3-C4-C5 178°; C6-C7-C8-F9 14°; O1-C2-C14-C15 -64°; C2-C14-C15-F16 -179°	0.00
2	H18-O1-C2-C3 -8°; C2-C3-C4-C5 139°; C6-C7-C8-F9 15°; O1-C2-C14-C15 -65°; C2-C14-C15-F16 -67°	0.04
3	H18-O1-C2-C3 -165°; C2-C3-C4-C5 -2°; C6-C7-C8-F9 -111°; O1-C2-C14-C15 -61°; C2-C14-C15-F16 64°	1.03
4	H18-O1-C2-C3 -8°; C2-C3-C4-C5 -42°; C6-C7-C8-F9 138°; O1-C2-C14-C15 169°; C2-C14-C15-F16 -172°	1.40
5	H18-O1-C2-C3 6°; C2-C3-C4-C5 -140°; C6-C7-C8-F9 169°; O1-C2-C14-C15 -83°; C2-C14-C15-F16 -177°	1.64

### O/C(=C\c1ccc(Cl)cc1)CF

conformer	shape	relative energy (kcal/mol)
1	H13-O1-C2-C3 -162°; C2-C3-C4-C5 178°; O1-C2-C11-F12 -47°	0.00
2	H13-O1-C2-C3 -7°; C2-C3-C4-C5 -42°; O1-C2-C11-F12 179°	0.88
3	H13-O1-C2-C3 -3°; C2-C3-C4-C5 137°; O1-C2-C11-F12 68°	1.49
4	H13-O1-C2-C3 174°; C2-C3-C4-C5 -177°; O1-C2-C11-F12 177°	3.26

### O/C(=C/c1ccc(F)cc1)CC(F)(F)F

conformer	shape	relative energy (kcal/mol)
1	H16-O1-C2-C3 -5°; C2-C3-C4-C5 -47°; O1-C2-C11-C12 -70°; C2-C11-C12-F13 68°	0.00
2	H16-O1-C2-C3 -161°; C2-C3-C4-C5 133°; O1-C2-C11-C12 -69°; C2-C11-C12-F13 60°	0.30
3	H16-O1-C2-C3 1°; C2-C3-C4-C5 -65°; O1-C2-C11-C12 80°; C2-C11-C12-F13 -180°	1.10
4	H16-O1-C2-C3 -162°; C2-C3-C4-C5 -129°; O1-C2-C11-C12 -60°; C2-C11-C12-F13 -57°	1.13

### O/C(=C/c1ccc(F)cc1)CCCl

conformer	shape	relative energy (kcal/mol)
1	H14-O1-C2-C3 -2°; C2-C3-C4-C5 -42°; O1-C2-C11-C12 -71°; C2-C11-C12-Cl13 179°	0.00
2	H14-O1-C2-C3 169°; C2-C3-C4-C5 133°; O1-C2-C11-C12 59°; C2-C11-C12-Cl13 -76°	1.17
3	H14-O1-C2-C3 -4°; C2-C3-C4-C5 142°; O1-C2-C11-C12 -82°; C2-C11-C12-Cl13 71°	2.61
4	H14-O1-C2-C3 168°; C2-C3-C4-C5 88°; O1-C2-C11-C12 -77°; C2-C11-C12-Cl13 175°	3.21

### O/C(=C/c1ccccc1)C[C@H]1CO1

conformer	shape	relative energy (kcal/mol)
1	H14-O1-C2-C3 -157°; C2-C3-C4-C5 -47°; O1-C2-C10-C11 -64°; C2-C10-C11-C12 -21°; hydrogen bond O1-H···O13 1.96 Å	0.00
2	H14-O1-C2-C3 -159°; C2-C3-C4-C5 46°; O1-C2-C10-C11 -55°; C2-C10-C11-C12 -23°; hydrogen bond O1-H···O13 1.86 Å	0.08
3	H14-O1-C2-C3 166°; C2-C3-C4-C5 134°; O1-C2-C10-C11 57°; C2-C10-C11-C12 -136°; hydrogen bond O1-H···O13 1.98 Å	0.70
4	H14-O1-C2-C3 -5°; C2-C3-C4-C5 -45°; O1-C2-C10-C11 -67°; C2-C10-C11-C12 -149°	1.15

### O/C(=C\c1ccccc1)C[C@H]1CO1

conformer	shape	relative energy (kcal/mol)
1	H14-O1-C2-C3 -160°; C2-C3-C4-C5 177°; O1-C2-C10-C11 -58°; C2-C10-C11-C12 -21°; hydrogen bond O1-H···O13 1.89 Å	0.00
2	H14-O1-C2-C3 169°; C2-C3-C4-C5 2°; O1-C2-C10-C11 58°; C2-C10-C11-C12 -135°; hydrogen bond O1-H···O13 1.98 Å	0.67
3	H14-O1-C2-C3 7°; C2-C3-C4-C5 -138°; O1-C2-C10-C11 -169°; C2-C10-C11-C12 -146°	2.45